Distorted molecules, computed positions (Å), displacements from the relaxed shape (Å), forces (kcal/mol/Å, ±0.2) and work on the way back, half of force times distance (kcal/mol). Atoms in the order of the SMILES, hydrogens last

## COC(=O)[C@@H]1CC[C@@H](Br)C1

atom	x (Å)	y (Å)	z (Å)	dx (Å)	dy (Å)	dz (Å)	Fx (kcal/mol/Å)	Fy (kcal/mol/Å)	Fz (kcal/mol/Å)	work (kcal/mol)
C1	-0.735	1.582	-3.062	0.106	-0.065	-0.051	-153.4	109.1	-80.7	9.6
O2	0.111	1.216	-2.134	0.043	-0.005	-0.144	74.4	-32.1	78.7	4.0
C3	-0.333	0.754	-0.968	0.186	-0.085	-0.123	-236.5	35.4	31.6	25.4
O4	-1.855	0.827	-0.747	-0.141	-0.041	-0.073	195.0	-15.0	-32.0	12.3
C5	0.509	0.272	0.172	0.016	-0.051	0.030	-9.8	54.6	-40.5	2.1
C6	0.716	-1.261	-0.088	0.035	-0.048	-0.031	-57.6	47.3	85.1	3.5
C7	0.136	-1.712	1.288	0.011	0.139	0.070	-49.0	-91.1	-9.1	6.9
C8	0.376	-0.672	2.385	0.002	0.133	0.096	50.1	26.6	-162.2	6.0
Br9	2.089	-0.723	3.014	-0.183	0.089	0.215	77.4	4.1	15.5	5.2
C10	-0.018	0.639	1.639	-0.041	0.140	0.044	0.5	-380.8	-198.2	31.0
H11	-0.368	2.016	-4.041	-0.147	0.093	-0.186	16.7	-20.9	36.8	5.6
H12	-1.539	0.883	-3.300	-0.023	0.045	-0.023	10.3	-9.2	6.2	0.4
H13	-1.639	2.651	-2.739	-0.216	0.154	-0.072	65.8	-66.1	-6.6	12.0
H14	1.383	0.871	-0.010	-0.052	0.039	0.030	26.5	-5.9	4.5	0.7
H15	1.731	-1.353	-0.003	-0.009	0.083	0.156	58.3	-23.6	-12.0	2.2
H16	0.208	-1.699	-0.923	0.031	-0.122	0.027	1.3	1.1	-8.8	0.2
H17	-1.107	-1.873	1.280	-0.149	0.103	0.146	74.6	11.8	-8.1	5.5
H18	0.573	-2.795	1.460	0.006	0.022	0.013	-21.9	48.6	8.1	-0.5
H19	-0.048	-1.012	3.163	0.109	-0.040	-0.056	-99.4	-31.0	126.5	8.3
H20	0.178	1.342	2.065	-0.277	-0.029	-0.014	105.5	335.4	177.9	20.7
H21	-0.968	0.422	1.687	0.096	-0.177	0.085	-128.9	1.4	-12.7	6.9

Sum of the work: 168.0 kcal/mol. Energy above the relaxed shape: 186.3 kcal/mol

## C=CO[C@@H](C#CC)/C=C\CCl

atom	x (Å)	y (Å)	z (Å)	dx (Å)	dy (Å)	dz (Å)	Fx (kcal/mol/Å)	Fy (kcal/mol/Å)	Fz (kcal/mol/Å)	work (kcal/mol)
C1	-1.773	-2.425	-0.769	0.010	-0.002	0.013	-57.8	6.4	-19.7	0.4
C2	-2.296	-1.281	-0.314	-0.004	0.011	-0.021	-1.0	-14.9	-2.9	0.0
O3	-1.671	-0.384	0.476	0.009	-0.020	-0.013	-18.7	17.6	2.0	0.3
C4	-0.369	-0.655	0.901	-0.027	0.009	-0.001	25.0	-34.4	-25.2	0.5
C5	0.618	-0.500	-0.192	0.003	0.028	0.010	15.0	-3.3	-24.1	0.1
C6	1.431	-0.343	-1.087	0.004	0.007	-0.011	-28.8	-2.9	27.4	0.2
C7	2.399	-0.092	-2.126	-0.007	0.011	0.001	35.6	-16.9	-14.3	0.2
C8	-0.012	0.247	1.984	-0.006	-0.015	-0.064	8.4	11.9	78.6	2.6
C9	0.073	1.575	1.970	-0.008	-0.014	0.017	-10.5	-14.1	-62.3	0.4
C10	-0.135	2.346	0.690	0.009	-0.030	-0.020	-4.8	16.7	32.5	0.6
Cl11	1.355	3.180	0.224	-0.023	-0.023	-0.003	12.9	3.0	-4.9	0.2
H12	-0.787	-2.710	-0.727	-0.028	0.019	-0.088	47.4	-9.1	11.0	1.2
H13	-2.412	-3.082	-1.364	0.014	-0.028	0.008	2.4	8.7	5.4	0.1
H14	-3.327	-0.972	-0.510	-0.014	0.021	-0.026	10.5	-4.3	3.3	0.2
H15	-0.288	-1.698	1.288	0.039	-0.003	0.023	-6.5	11.9	-8.6	0.2
H16	2.808	0.924	-2.051	0.013	0.013	-0.004	-0.5	-7.7	2.4	0.1
H17	1.986	-0.196	-3.138	0.034	0.027	-0.028	-2.1	-0.8	8.2	0.2
H18	3.248	-0.853	-2.051	0.010	-0.053	-0.003	-23.3	25.9	-1.7	0.8
H19	0.164	-0.223	2.983	0.000	-0.014	-0.023	-3.9	5.9	-23.0	-0.2
H20	0.326	2.131	2.813	-0.006	-0.030	-0.025	8.8	16.0	30.4	0.6
H21	-0.465	1.759	-0.123	-0.020	-0.001	0.005	-3.4	-16.1	-16.4	0.0
H22	-0.847	3.149	0.838	0.026	-0.017	-0.031	-4.6	0.6	2.1	0.1

Sum of the work: 8.9 kcal/mol. Energy above the relaxed shape: 8.8 kcal/mol

## O=C(/C=C(\O)c1ccco1)CS

atom	x (Å)	y (Å)	z (Å)	dx (Å)	dy (Å)	dz (Å)	Fx (kcal/mol/Å)	Fy (kcal/mol/Å)	Fz (kcal/mol/Å)	work (kcal/mol)
O1	-2.269	1.268	-1.097	-0.102	-0.090	-0.063	29.0	-3.5	69.3	3.5
C2	-1.954	1.019	0.152	-0.054	0.092	0.054	117.6	-59.6	-170.2	10.5
C3	-0.681	0.248	0.490	0.010	0.039	0.109	-15.8	48.3	-183.6	9.1
C4	0.192	-0.086	-0.633	-0.022	-0.066	-0.013	5.1	54.5	21.3	2.0
O5	0.098	0.454	-1.900	0.065	0.055	-0.038	-67.5	-11.5	32.9	3.1
C6	1.541	-0.746	-0.461	0.088	-0.008	-0.034	-109.0	11.4	35.1	5.4
C7	2.407	-1.105	-1.390	-0.055	-0.063	-0.101	75.2	-83.6	215.4	10.3
C8	3.553	-1.827	-0.464	0.130	-0.057	0.065	-315.5	140.9	71.7	22.2
C9	2.961	-1.820	0.762	0.038	0.030	0.031	9.5	-22.3	29.2	-0.3
O10	1.696	-1.213	0.864	-0.027	0.013	0.048	62.0	-5.6	-66.0	2.5
C11	-2.922	1.074	1.083	-0.021	-0.053	-0.130	-48.8	51.8	171.3	12.0
S12	-3.465	2.850	1.367	-0.007	0.006	0.033	-12.9	-17.6	-75.4	1.3
H13	-0.516	-0.093	1.401	-0.033	0.060	0.027	18.5	-34.0	87.8	0.1
H14	-0.921	0.814	-2.026	-0.077	-0.056	-0.168	57.1	-17.1	27.1	4.0
H15	2.533	-0.799	-2.271	0.035	-0.026	0.057	13.9	49.5	-160.2	5.0
H16	4.299	-2.159	-0.820	-0.058	0.020	0.050	229.7	-103.8	-94.2	10.1
H17	3.283	-2.295	1.723	-0.001	0.000	0.084	-6.0	15.7	-26.6	1.1
H18	-3.705	0.397	0.822	0.046	-0.073	-0.205	-17.0	-5.7	7.0	0.9
H19	-2.428	0.934	2.158	0.042	0.065	-0.019	-31.8	-12.4	-49.8	0.6
H20	-3.699	2.955	-0.091	0.005	-0.018	-0.116	6.7	4.8	58.0	3.4

Sum of the work: 106.8 kcal/mol. Energy above the relaxed shape: 104.5 kcal/mol